## Bonds broken and formed, calculated (isolated molecules, 298.15 K, bond dissociation enthalpies in kJ/mol, ±2 kJ/mol)

CC(=O)OC1CC1Br + C → COC1CC1Br + CC=O; broken O-C in CC(=O)OC1CC1Br 361, C-H in C 438; formed O-C in COC1CC1Br 304, C-H in CC=O 373; ΔH 799 - 677 = 122 kJ/mol

C=CC(=O)OCC1CO1 + [H][H] → C=CC=O + OCC1CO1; broken C-O in C=CC(=O)OCC1CO1 418, H-H in [H][H] 435; formed C-H in C=CC=O 379, O-H in OCC1CO1 450; ΔH 853 - 829 = 24 kJ/mol

SCOCCl + C → CSCOCCl + [H][H]; broken S-H in SCOCCl 365, C-H in C 438; formed S-C in CSCOCCl 311, H-H in [H][H] 435; ΔH 803 - 746 = 57 kJ/mol